Computed reaction thermochemistry (isolated molecules, 298.15 K, machine-learned potential, ±2 kJ/mol)

| reaction | type | heat of reaction (kJ/mol) | ΔG (kJ/mol) |
| --- | --- | --- | --- |
| COCC(=O)NCCl + chlorine, ClCl -> COC(Cl)C(=O)NCCl + hydrogen chloride, Cl | chlorination of a saturated carbon | -124.9 | -120.8 |
| CC(=O)OC=S + water, O -> acetic acid, CC(=O)O + OC=S | hydrolysis of the C(=O)-O bond | -31.6 | -35.1 |
| CCCCN(C)C + chlorine, ClCl -> CCCCN(C)CCl + hydrogen chloride, Cl | chlorination of a saturated carbon | -146.0 | -143.1 |
| C=Cc1cnccc1O + hydrogen chloride, Cl -> Oc1ccncc1CCCl | addition of hydrogen chloride to the C=C bond | -57.7 | -12.8 |
| COCB(C)C + chlorine, ClCl -> CB(C)COCCl + hydrogen chloride, Cl | chlorination of a saturated carbon | -138.3 | -135.3 |
| CC(O)(C#N)C(F)F + methane, C -> ethane, CC + N#CC(O)C(F)F | exchange of groups with methane | 35.2 | 30.2 |
| formylacetylene, C#CC=O + methane, C -> acetylene, C#C + acetaldehyde, CC=O | exchange of groups with methane | 3.6 | 3.2 |
| OCC=CC1CCC1 + hydrogen, [H][H] -> CCC(C)C=CCO | opening of the four-membered ring with hydrogen | -147.4 | -117.1 |